Proton affinities (computed, gas phase, 298.15 K, machine-learned potential, ±2 kJ/mol)

**CC(=O)C1CCC(C(C)C)CC1**

ion formed: atom | proton affinity (kJ/mol)
CC(=[OH+])C1CCC(C(C)C)CC1: O | 850.2

**CSC1CCC(C(C)C)C1**

C[SH+]C1CCC(C(C)C)C1: S | 867.3

**O=C(CN[N+](=O)[O-])OCC(F)(F)F**

O=[N+]([O-])NCC(=[OH+])OCC(F)(F)F: O | 787.3
O=C(C[NH2+][N+](=O)[O-])OCC(F)(F)F: N | 771.3

**O=C(NC1OCCc2nnsc21)n1cnnn1**

O=C(NC1OCCc2[nH+]nsc21)n1cnnn1: N | 879.8
O=C(NC1OCCc2n[nH+]sc21)n1cnnn1: N | 866.9
O=C(NC1OCCc2nnsc21)n1c[nH+]nn1: N | 847.1
O=C(NC1OCCc2nnsc21)n1cn[nH+]n1: N | 835.1
[OH+]=C(NC1OCCc2nnsc21)n1cnnn1: O | 801.1
O=C(NC1OCCc2nnsc21)n1cnn[nH+]1: N | 795.8
O=C(NC1[OH+]CCc2nnsc21)n1cnnn1: O | 789.2

**CC(=O)Nc1cc2ccc(Br)cc2o1**

CC(=[OH+])Nc1cc2ccc(Br)cc2o1: O | 873.3